# Electron affinities of radicals (computed, isolated molecules, 298.15 K, machine-learned potential, ±0.5 kcal/mol)

radical: anion, electron affinity (kcal/mol)
- [CH2]C(=O)Oc1cocc1N: [CH2-]C(=O)Oc1cocc1N, 52.5
- CC(=O)Oc1cocc1[NH]: CC(=O)Oc1cocc1[NH-], 35.9
- [CH2]C(=O)CCC(C)(N)O: [CH2-]C(=O)CCC(C)(N)O, 57.1
- CC(=O)[CH]CC(C)(N)O: CC(=O)[CH-]CC(C)(N)O, 55.1
- CC(=O)CCC(C)([NH])O: CC(=O)CCC(C)([NH-])O, 40.5
- CCOC(=O)[C](O)C(=O)O: CCOC(=O)[C-](O)C(=O)O, 47.1
- CCOC(=O)C(O)C([O])=O: CCOC(=O)C(O)C(=O)[O-], 96.9
- COC(=O)[CH]OC(=O)NCC(C)(C)C: COC(=O)[CH-]OC(=O)NCC(C)(C)C, 38.1
- COC(=O)COC(=O)[N]CC(C)(C)C: COC(=O)COC(=O)[N-]CC(C)(C)C, 67.4